**Calculated bond lengths and angles (gas phase, atoms numbered as in the SMILES, hydrogens last)**

Cc1ccc(C2=CCC[C@H]2C(F)(F)F)cc1:

bond: length (Å)
C1-C2: 1.502
C2:C3: 1.395
C3:C4: 1.387
C4:C5: 1.399
C5-C6: 1.471
C6=C7: 1.341
C7-C8: 1.500
C8-C9: 1.537
C9-C10: 1.540
C10-C11: 1.514
C11-F12: 1.337
C11-F13: 1.340
C11-F14: 1.343
C5:C15: 1.396
C15:C16: 1.390
C16:C2: 1.393
C10-C6: 1.519

angle: value (degrees)
C1-C2-C3: 120.9
C1-C2-C16: 121.1
C3-C2-C16: 117.9
C2-C3-C4: 121.1
C3-C4-C5: 121.0
C4-C5-C6: 120.7
C4-C5-C15: 117.8
C6-C5-C15: 121.5
C5-C6-C7: 126.3
C5-C6-C10: 123.7
C7-C6-C10: 110.0
C6-C7-C8: 113.1
C7-C8-C9: 102.8
C8-C9-C10: 105.4

O=S(=O)(O)O/C=C/CC1CC1:

bond: length (Å)
O1=S2: 1.411
S2=O3: 1.411
S2-O4: 1.576
S2-O5: 1.575
O5-C6: 1.403
C6=C7: 1.324
C7-C8: 1.496
C8-C9: 1.508
C9-C10: 1.500
C10-C11: 1.505
C11-C9: 1.502

angle: value (degrees)
O1-S2-O3: 123.4
O1-S2-O4: 105.5
O1-S2-O5: 109.7
O3-S2-O4: 109.0
O3-S2-O5: 105.0
O4-S2-O5: 102.2
S2-O5-C6: 117.7
O5-C6-C7: 119.3
C6-C7-C8: 122.5
C7-C8-C9: 112.0
C8-C9-C10: 119.3
C8-C9-C11: 119.0
C10-C9-C11: 60.2
C9-C10-C11: 60.0

CO[C@]1(OCC[P@](C)c2nsc(SC)n2)OCS[C@@H]1C(=O)O:

bond: length (Å)
C1-O2: 1.429
O2-C3: 1.378
C3-O4: 1.389
O4-C5: 1.429
C5-C6: 1.514
C6-P7: 1.849
P7-C8: 1.838
P7-C9: 1.835
C9:N10: 1.314
N10:S11: 1.657
S11:C12: 1.727
C12-S13: 1.733
S13-C14: 1.800
C12:N15: 1.307
C3-O16: 1.392
O16-C17: 1.405
C17-S18: 1.841
S18-C19: 1.797
C19-C20: 1.517
C20=O21: 1.197
C20-O22: 1.351
C19-C3: 1.550
N15:C9: 1.376

angle: value (degrees)
C1-O2-C3: 114.3
O2-C3-O4: 113.3
O2-C3-O16: 104.5
O2-C3-C19: 114.6
O4-C3-O16: 112.6
O4-C3-C19: 105.5
O16-C3-C19: 106.5
C3-O4-C5: 115.3
O4-C5-C6: 106.4
C5-C6-P7: 113.4
C6-P7-C8: 98.0
C6-P7-C9: 98.9
C8-P7-C9: 98.2
P7-C9-N10: 118.6

CO[C@]1(OCC[P@@](C)c2nsc(SC)n2)OCS[C@H]1C(=O)O:

bond: length (Å)
C1-O2: 1.420
O2-C3: 1.400
C3-O4: 1.376
O4-C5: 1.438
C5-C6: 1.513
C6-P7: 1.849
P7-C8: 1.837
P7-C9: 1.839
C9:N10: 1.316
N10:S11: 1.652
S11:C12: 1.721
C12-S13: 1.740
S13-C14: 1.804
C12:N15: 1.307
C3-O16: 1.390
O16-C17: 1.403
C17-S18: 1.844
S18-C19: 1.803
C19-C20: 1.515
C20=O21: 1.201
C20-O22: 1.343
C19-C3: 1.543
N15:C9: 1.373

angle: value (degrees)
C1-O2-C3: 115.6
O2-C3-O4: 112.5
O2-C3-O16: 106.0
O2-C3-C19: 111.5
O4-C3-O16: 110.0
O4-C3-C19: 109.7
O16-C3-C19: 106.9
C3-O4-C5: 113.2
O4-C5-C6: 108.8
C5-C6-P7: 115.3
C6-P7-C8: 97.6
C6-P7-C9: 100.0
C8-P7-C9: 98.2
P7-C9-N10: 122.3

CO[C@]1(OCC[P@@](C)c2nsc(SC)n2)OCS[C@@H]1C(=O)O:

bond: length (Å)
C1-O2: 1.426
O2-C3: 1.377
C3-O4: 1.382
O4-C5: 1.431
C5-C6: 1.514
C6-P7: 1.851
P7-C8: 1.834
P7-C9: 1.827
C9:N10: 1.316
N10:S11: 1.656
S11:C12: 1.723
C12-S13: 1.733
S13-C14: 1.801
C12:N15: 1.311
C3-O16: 1.407
O16-C17: 1.409
C17-S18: 1.812
S18-C19: 1.798
C19-C20: 1.518
C20=O21: 1.199
C20-O22: 1.349
C19-C3: 1.574
N15:C9: 1.375

angle: value (degrees)
C1-O2-C3: 114.7
O2-C3-O4: 107.9
O2-C3-O16: 112.1
O2-C3-C19: 106.4
O4-C3-O16: 108.3
O4-C3-C19: 113.4
O16-C3-C19: 108.8
C3-O4-C5: 115.6
O4-C5-C6: 108.9
C5-C6-P7: 120.6
C6-P7-C8: 104.2
C6-P7-C9: 100.6
C8-P7-C9: 99.6
P7-C9-N10: 121.0

CC(=O)C[C@H](C#N)CCF:

bond: length (Å)
C1-C2: 1.502
C2=O3: 1.211
C2-C4: 1.515
C4-C5: 1.531
C5-C6: 1.467
C6#N7: 1.157
C5-C8: 1.537
C8-C9: 1.509
C9-F10: 1.397

angle: value (degrees)
C1-C2-O3: 122.7
C1-C2-C4: 116.1
O3-C2-C4: 121.3
C2-C4-C5: 112.3
C4-C5-C6: 109.0
C4-C5-C8: 114.3
C6-C5-C8: 109.7
C5-C6-N7: 178.0
C5-C8-C9: 114.8
C8-C9-F10: 110.0